# Electron affinities of radicals, calculated (gas phase, 298.15 K, machine-learned potential, ±0.02 eV)

| radical | anion | electron affinity (eV) |
| --- | --- | --- |
| CC(C)[C]1CCCC1=O | CC(C)[C-]1CCCC1=O | 1.585 |
| CC(C)C1CC[CH]C1=O | CC(C)C1CC[CH-]C1=O | 1.746 |
| C[C]1CCC(O)C1=O | C[C-]1CCC(O)C1=O | 1.913 |
| CC1CC[C](O)C1=O | CC1CC[C-](O)C1=O | 1.337 |
| CC1CCC([O])C1=O | CC1CCC([O-])C1=O | 2.293 |
| C[C]1CCCC1=O | C[C-]1CCCC1=O | 1.485 |
| CC1CC[CH]C1=O | CC1CC[CH-]C1=O | 1.676 |
| CC[C]1CCCC1=O | CC[C-]1CCCC1=O | 1.550 |
| CCC1CC[CH]C1=O | CCC1CC[CH-]C1=O | 1.699 |
| CO[C]1CCC(F)C1=O | CO[C-]1CCC(F)C1=O | 1.625 |
| COC1CC[C](F)C1=O | COC1CC[C-](F)C1=O | 1.903 |
| CO[C]1CCCC1=O | CO[C-]1CCCC1=O | 1.275 |
| COC1CC[CH]C1=O | COC1CC[CH-]C1=O | 1.853 |